Vibrations, calculated (gas phase, harmonic)

**FC(F)(F)O[SiH2]OC[C@@H]1CO1, C4H7F3O3Si**

Frequencies (harmonic, cm-1): 12, 50, 53, 86, 133, 201, 224, 234, 321, 377, 418, 452, 540, 623, 632, 648, 717, 766, 780, 805, 844, 855, 930, 948, 964, 993, 1019, 1072, 1126, 1162, 1174, 1192, 1199, 1239, 1268, 1302, 1342, 1410, 1440, 1516, 1530, 2304, 2338, 3031, 3098, 3130, 3156, 3231
Zero-point energy: 316.3 kJ/mol
Entropy at 298.15 K (vibrations below 60 cm^-1 counted as 60): 445.1 J/(mol K)
Rotational constants (GHz): 2.662, 0.465, 0.444

**CSc1ccc(C(=O)O)cc1N, C8H9NO2S**

Frequencies (harmonic, cm-1): 53, 67, 89, 156, 169, 182, 211, 271, 300, 345, 379, 408, 461, 519, 541, 545, 577, 622, 662, 674, 722, 738, 751, 778, 847, 913, 950, 975, 984, 998, 1065, 1121, 1124, 1167, 1203, 1281, 1307, 1344, 1354, 1388, 1466, 1475, 1496, 1524, 1609, 1637, 1662, 1796, 3051, 3150, 3150, 3191, 3196, 3228, 3530, 3655, 3778
Zero-point energy: 423.7 kJ/mol
Entropy at 298.15 K (vibrations below 60 cm^-1 counted as 60): 447.9 J/(mol K)
Rotational constants (GHz): 2.033, 0.433, 0.376